## Computed geometry (isolated molecules, Å, at the energy minimum)

### CC(=O)NCNS(=O)(=O)CC(C)C, C7H16N2O3S

29
C7H16N2O3S
C 1.9875 2.6009 -3.5421
C 1.2330 2.6057 -2.2406
O 1.6497 3.1498 -1.2316
N 0.0383 1.9405 -2.2445
C -0.6095 1.7120 -0.9771
N 0.1136 0.8189 -0.0786
S 0.1844 -0.7739 -0.4691
O -0.3524 -0.9428 -1.7893
O 1.5038 -1.2227 -0.1539
C -0.9792 -1.5112 0.6436
C -0.6098 -1.4253 2.1244
C 0.3964 -2.4990 2.5209
C -1.8811 -1.5473 2.9583
H 2.6117 1.7080 -3.5787
H 1.3190 2.5908 -4.3999
H 2.6314 3.4731 -3.5786
H -0.1146 1.2492 -2.9600
H -1.5959 1.3000 -1.1638
H -0.7036 2.6636 -0.4638
H 1.0267 1.1726 0.1799
H -1.9201 -1.0011 0.4320
H -1.0738 -2.5459 0.3083
H -0.1731 -0.4402 2.3052
H 1.3046 -2.4354 1.9274
H 0.6600 -2.3966 3.5730
H -0.0387 -3.4907 2.3814
H -2.5825 -0.7427 2.7384
H -2.3801 -2.4971 2.7578
H -1.6458 -1.5132 4.0213

Rotational constants (GHz): 1.556, 0.344, 0.334

### CC(=O)NCNS(=O)(=O)CC(F)(F)F, C5H9F3N2O3S

23
C5H9F3N2O3S
C -2.8375 -0.1665 2.5885
C -1.3999 0.1529 2.2850
O -0.9229 1.2651 2.4348
N -0.6396 -0.8779 1.8091
C 0.6808 -0.5787 1.3197
N 0.7043 0.2753 0.1349
S 0.1410 -0.3356 -1.2657
O -0.0663 -1.7369 -1.0679
O -0.8838 0.5094 -1.7778
C 1.5344 -0.2330 -2.3742
C 1.8902 1.1575 -2.8520
F 1.9985 2.0301 -1.8485
F 1.0003 1.6347 -3.7140
F 3.0743 1.1155 -3.4759
H -3.0211 -1.2351 2.6688
H -3.1176 0.3274 3.5140
H -3.4535 0.2408 1.7881
H -1.1008 -1.6940 1.4452
H 1.1877 -1.5093 1.0930
H 1.2232 -0.0400 2.0900
H 0.3476 1.2072 0.3111
H 2.3897 -0.6705 -1.8667
H 1.2711 -0.8382 -3.2393

Rotational constants (GHz): 1.367, 0.311, 0.299

### CC(=O)NCNS(=O)(=O)CC=O, C5H10N2O4S

22
C5H10N2O4S
C -2.3246 -2.2868 -1.8463
C -1.1766 -1.3158 -1.8076
O -1.0726 -0.3751 -2.5768
N -0.2097 -1.5729 -0.8749
C 0.8500 -0.6113 -0.7202
N 0.4191 0.6860 -0.2070
S -0.0266 0.8007 1.3570
O -1.0617 1.7805 1.4311
O -0.1938 -0.5116 1.9023
C 1.4115 1.4900 2.1343
C 1.7703 2.8398 1.5561
O 2.8780 3.0928 1.1577
H -2.0666 -3.1056 -2.5165
H -3.2007 -1.7808 -2.2379
H -2.5415 -2.7029 -0.8644
H -0.4591 -2.1155 -0.0657
H 1.2954 -0.4248 -1.6920
H 1.5996 -1.0230 -0.0521
H -0.2259 1.1704 -0.8194
H 2.2419 0.7966 2.0267
H 1.1359 1.5877 3.1861
H 0.9582 3.5816 1.5292

Rotational constants (GHz): 1.688, 0.445, 0.411

### CC(=O)NCNS(=O)(=O)CN, C4H11N3O3S

22
C4H11N3O3S
C 1.1690 -3.3998 -0.1042
C 1.3292 -2.0181 0.4671
O 1.3954 -1.7978 1.6651
N 1.3757 -0.9964 -0.4392
C 1.2897 0.3546 0.0569
N 0.0248 0.6726 0.7172
S -1.3325 0.6662 -0.2162
O -0.8923 0.6643 -1.5837
O -2.2374 -0.3301 0.2669
C -2.0496 2.2734 0.1194
N -1.2247 3.3841 -0.2487
H 1.6807 -4.1079 0.5396
H 0.1075 -3.6461 -0.1101
H 1.5512 -3.4732 -1.1196
H 1.0409 -1.1672 -1.3723
H 2.0669 0.5011 0.8002
H 1.4343 1.0369 -0.7725
H -0.1097 0.1004 1.5443
H -2.2801 2.2845 1.1825
H -2.9831 2.2724 -0.4422
H -0.9920 3.3459 -1.2317
H -0.3638 3.3800 0.2813

Rotational constants (GHz): 2.053, 0.562, 0.532

### CC(=O)NCNS(=O)(=O)CNC(C)=O, C6H13N3O4S

27
C6H13N3O4S
C -0.8330 2.2877 -1.7919
C -1.2958 0.8719 -1.5828
O -1.3162 0.0357 -2.4728
N -1.7441 0.5782 -0.3243
C -2.1537 -0.7781 -0.0617
N -1.0738 -1.7475 -0.1502
S -0.3587 -2.4053 1.1302
O -1.3623 -2.7732 2.0742
O 0.5940 -3.3395 0.6179
C 0.5917 -1.1276 1.9488
N 1.6088 -0.5967 1.0950
C 1.5877 0.6938 0.6678
C 2.6672 1.0738 -0.3084
O 0.7402 1.4916 1.0419
H -0.2984 2.6617 -0.9209
H -1.7050 2.9190 -1.9585
H -0.2017 2.3270 -2.6738
H -1.3581 1.1249 0.4300
H -2.9037 -1.0514 -0.7975
H -2.5886 -0.8466 0.9314
H -0.5726 -1.7941 -1.0243
H 1.0032 -1.6108 2.8344
H -0.0758 -0.3244 2.2490
H 2.2917 -1.2331 0.7219
H 3.1203 2.0058 0.0180
H 2.2034 1.2471 -1.2785
H 3.4333 0.3100 -0.4148

Rotational constants (GHz): 0.798, 0.524, 0.384